# Computed geometry (isolated molecules, Å, at the energy minimum)

31
C13H12N2O4
H 4.2025 1.4831 3.7001
C 1.1076 0.7676 -0.2032
C 4.2965 0.4293 3.4529
H -0.2618 -2.6917 0.9030
H -1.8490 -2.6873 -0.8668
H 1.6590 -1.6857 2.0783
C 1.7162 0.0656 0.8820
C 2.9091 0.6079 1.5896
O 3.6191 1.4962 1.1837
C -2.9243 -0.8707 -0.9672
H -4.8916 0.6632 -1.7600
H -5.6702 -0.6957 -2.6195
C -0.1479 1.9826 -2.2436
C 0.1082 -1.7279 0.5803
C -0.4927 -1.0888 -0.4708
H -0.6342 2.4846 -3.0695
H 4.3441 -0.1739 4.3519
C -1.6612 -1.6671 -1.2041
C 1.4882 2.0534 -0.6721
H -1.4781 -1.6965 -2.2761
C 0.0095 0.1822 -0.8693
C -5.0611 -0.4101 -1.7700
N 0.8759 2.6568 -1.6668
H -5.5364 -0.7046 -0.8380
O 3.1316 -0.0228 2.7529
O -3.1284 -0.1551 -0.0224
N -0.6102 0.8047 -1.9083
C 1.2051 -1.1549 1.2561
H 5.1834 0.2839 2.8419
O -3.8195 -1.1036 -1.9368
H 2.3104 2.5754 -0.2079
SMILES: COC(=O)Cc1ccc(C(=O)OC)c2cncnc12

19
C9H6FNOS
H 2.7364 -0.5456 2.4152
C -0.7268 -1.5647 -1.2789
C 0.0552 1.6121 0.6487
O -1.5608 0.4855 -1.3100
H -3.2786 -1.9514 -3.8621
C 1.8099 1.3723 2.2432
C 0.8613 2.1708 1.6310
C -0.6463 -0.3183 -0.7392
F 2.5908 1.9063 3.1926
C 0.2027 0.2705 0.2901
H 1.2936 -1.5467 0.6587
C 1.9830 0.0397 1.9106
H 0.7625 3.2054 1.9222
N -2.2819 -0.2397 -2.2651
H -0.1426 -2.4360 -1.0486
H -0.6922 2.2168 0.1572
C 1.1714 -0.5073 0.9283
S -2.3637 -2.7229 -3.2638
C -1.7740 -1.4467 -2.2302
SMILES: Fc1ccc(-c2cc(S)no2)cc1

29
C10H17NO
O -0.8013 1.8654 -0.1074
C -0.2363 -1.1830 0.5697
C 0.5884 0.1309 0.7182
C 0.2628 0.9825 -0.5200
H 0.5449 -0.5380 -1.9993
H -1.9830 0.9955 1.3577
H 0.0519 -3.4174 2.1584
H -0.0834 0.4594 2.7812
H -1.3217 -1.9076 -1.2077
C -0.3018 -0.0072 -1.5522
H -1.7526 1.2159 -2.2253
C 1.4009 1.8307 -1.0409
H 1.0508 2.4649 -1.8556
H 2.2132 1.2033 -1.4091
C 0.6602 -2.3740 0.4340
H 1.7872 2.4792 -0.2549
H 1.6531 -0.0915 0.7844
H -0.5102 1.0832 -3.2638
N -1.0948 0.5576 -2.6272
C -1.0994 -0.9766 -0.6897
C 0.6960 -3.3953 1.2886
H -1.3699 2.6219 1.7044
H 1.3630 -4.2326 1.1417
H 1.3193 -2.3845 -0.4304
C -1.1160 1.6581 1.2675
H 0.8702 1.7795 2.0875
C 0.1223 1.0168 1.8685
H -0.8640 -1.3313 1.4514
H -2.0498 -0.5057 -0.4295
SMILES: C=C[C@@H]1C[C@@H](N)[C@@]2(C)OCC[C@@H]12

29
C10H17NO
H -2.0383 -0.5706 -1.1261
C -0.9908 -1.2994 1.2452
H 2.5251 -1.7091 -1.0873
H -1.9819 -0.8832 1.0687
N 2.5558 -0.7441 -0.7816
C -0.8952 1.9394 0.8195
H 2.1906 1.7151 -0.2697
H -1.6685 -2.9887 -0.0056
O 0.1037 -2.1877 -0.7412
C -0.7396 -2.5637 0.3758
H 1.0545 -0.8559 1.0526
C 0.1048 -0.7662 -0.7683
C -1.0918 -0.2992 -1.5917
H 3.3846 -0.3215 -1.1765
C -1.1610 2.8090 1.7941
C 0.1155 -0.4177 0.7078
H -0.4768 2.9477 2.6216
C 1.2086 1.3169 -0.5219
H -1.0380 -0.7959 -2.5600
H -2.0635 3.4030 1.7899
C 1.3633 -0.0476 -1.2504
C 0.3388 1.0937 0.7742
H 1.3489 0.0927 -2.3366
H 0.9307 1.3383 1.6567
H -1.0867 0.7750 -1.7633
H -1.6092 1.8332 0.0104
H -0.2065 -3.3329 0.9320
H -0.9008 -1.5250 2.3056
H 0.7240 2.0443 -1.1739
SMILES: C=C[C@@H]1C[C@@H](N)[C@@]2(C)OCC[C@H]12